A relaxed molecule, calculated positions (Å). Atoms in the order of the SMILES, hydrogens last

Positions:
C1 3.17 3.24 3.01
C2 2.10 2.82 2.34
C3 2.13 2.47 0.89
C4 1.52 1.12 0.58
O5 0.85 0.51 1.38
C6 1.79 0.57 -0.81
C7 0.89 -0.61 -1.12
C8 -0.58 -0.22 -1.13
O9 -0.89 0.95 -1.34
Si10 -1.94 -1.53 -0.80
C11 -3.54 -0.62 -0.62
C12 -1.48 -2.46 0.75
C13 -1.98 -2.70 -2.27
H14 3.11 3.48 4.06
H15 4.14 3.34 2.53
H16 1.15 2.71 2.84
H17 3.14 2.52 0.48
H18 1.53 3.19 0.31
H19 2.84 0.30 -0.87
H20 1.63 1.38 -1.53
H21 1.04 -1.41 -0.39
H22 1.12 -1.03 -2.10
H23 -4.38 -1.30 -0.50
H24 -3.73 0.01 -1.49
H25 -3.51 0.04 0.26
H26 -2.30 -3.10 1.08
H27 -0.60 -3.09 0.60
H28 -1.25 -1.76 1.56
H29 -2.23 -2.17 -3.18
H30 -1.01 -3.18 -2.41
H31 -2.72 -3.48 -2.11

Bonds of each atom but hydrogen, with their lengths:
C1: C2 1.33, H14 1.08, H15 1.09
C2: C1 1.33, C3 1.49, H16 1.08
C3: C2 1.49, C4 1.51, H17 1.09, H18 1.10
C4: C3 1.51, O5 1.21, C6 1.52
O5: C4 1.21
C6: C4 1.52, C7 1.52, H19 1.09, H20 1.10
C7: C6 1.52, C8 1.52, H21 1.09, H22 1.09
C8: C7 1.52, O9 1.23, Si10 1.92
O9: C8 1.23
Si10: C8 1.92, C11 1.85, C12 1.87, C13 1.88
C11: Si10 1.85, H23 1.09, H24 1.09, H25 1.10
C12: Si10 1.87, H26 1.09, H27 1.09, H28 1.09
C13: Si10 1.88, H29 1.08, H30 1.09, H31 1.09

Double bonds: C1=C2, C4=O5, C8=O9

SMILES: C=CCC(=O)CCC(=O)[Si](C)(C)C